## Reaction enthalpies from bond strengths, calculated (gas phase, 298.15 K, bond dissociation enthalpies in kcal/mol, ±0.5 kcal/mol)

NCc1ccnc(Br)c1 + Br (hydrogen bromide) -> Brc1ccnc(Br)c1 + CN (methylamine)
Broken: C-C in NCc1ccnc(Br)c1 95.9, Br-H in Br (hydrogen bromide) 87.2
Formed: C-Br in Brc1ccnc(Br)c1 80.9, C-H in CN (methylamine) 92.7
ΔH = 183.1 - 173.6 = 9.5 kcal/mol